A relaxed molecule, computed positions (Å). Atoms in no particular order

F1: at (3.05, 0.89, -0.61)
H2: at (1.30, -1.05, -1.16)
C3: at (1.76, 1.06, -1.02)
H4: at (-0.58, 0.79, 2.00)
H5: at (-0.15, 1.91, 0.71)
C6: at (-0.65, 0.97, 0.93)
C7: at (-0.07, -0.19, 0.17)
H8: at (-1.71, 1.08, 0.69)
H9: at (-0.60, -1.79, 1.50)
C10: at (0.96, -0.15, -0.67)
N11: at (-3.30, -1.42, -0.04)
H12: at (1.39, 1.99, -0.59)
C13: at (-2.17, -1.48, 0.17)
H14: at (-0.28, -2.31, -0.15)
C15: at (-0.73, -1.52, 0.45)
F16: at (1.79, 1.20, -2.37)

Bonds of each atom but hydrogen, with their lengths:
F1: C3 1.36
C3: F1 1.36, C10 1.49, H12 1.09, F16 1.36
C6: H4 1.09, H5 1.09, C7 1.50, H8 1.09
C7: C6 1.50, C10 1.33, C15 1.51
C10: H2 1.08, C3 1.49, C7 1.33
N11: C13 1.15
C13: N11 1.15, C15 1.47
C15: C7 1.51, H9 1.09, C13 1.47, H14 1.09
F16: C3 1.36

Double bond: C7=C10
Triple bond: N11#C13

SMILES: C/C(=C\C(F)F)CC#N

Atoms in the order of the SMILES: C6, C7, C10, C3, F1, F16, C15, C13, N11